Calculated positions (Å) and forces (eV/Å, ±0.009), one bond to hydrogen stretched or pressed. Atoms in the order of the SMILES, hydrogens last

molecule	bond	relaxed length (Å)	length (Å)	force on H, away from its neighbour (eV/Å)	energy above the relaxed shape (eV)
CS(=O)(=O)[C@H]1C[C@@H]1[N+](=O)[O-]	C1–H11	1.086	1.411	-4.651	1.019
NCC1=CCC[C@H]1Cl	N1–H10	1.011	0.930	4.650	0.173

CS(=O)(=O)[C@H]1C[C@@H]1[N+](=O)[O-]

17
positions, forces
C 2.071 0.178 1.111 -1.880 3.271 0.976
S 0.876 -1.083 0.813 -0.276 0.279 0.111
O 1.557 -2.254 0.356 0.097 0.024 0.008
O -0.009 -1.146 1.940 0.026 -0.063 -0.023
C -0.059 -0.446 -0.535 0.026 0.003 -0.001
C -1.499 -0.842 -0.616 -0.041 -0.027 -0.016
C -1.135 0.548 -0.211 0.005 -0.003 0.001
N -1.331 1.623 -1.190 -0.003 0.005 0.036
O -1.618 2.721 -0.742 0.004 -0.006 0.002
O -1.190 1.350 -2.372 0.005 -0.003 -0.029
H 1.410 1.372 1.471 2.190 -3.927 -1.188
H 2.685 -0.181 1.934 -0.090 0.209 0.126
H 2.677 0.308 0.219 -0.079 0.236 0.003
H 0.485 -0.317 -1.459 -0.006 0.000 -0.003
H -1.893 -0.974 -1.611 0.008 0.000 0.020
H -1.892 -1.466 0.173 0.003 0.012 -0.014
H -1.287 0.885 0.801 0.009 -0.010 -0.009

NCC1=CCC[C@H]1Cl

18
positions, forces
N -1.859 -0.057 1.827 -1.371 -3.836 -1.918
C -0.713 -0.902 1.480 -0.089 -0.043 -0.041
C 0.042 -0.289 0.350 0.050 0.016 -0.021
C 1.328 0.074 0.320 -0.044 -0.018 -0.001
C 1.743 0.593 -1.028 0.009 0.032 -0.008
C 0.393 0.844 -1.719 0.001 -0.019 0.000
C -0.596 -0.062 -0.988 -0.006 0.014 0.009
Cl -0.768 -1.664 -1.830 0.000 0.002 0.002
H -2.470 -0.537 2.472 -0.028 -0.060 -0.074
H -1.567 0.717 2.252 1.449 3.923 2.036
H -1.104 -1.867 1.154 0.021 -0.006 -0.001
H -0.028 -1.088 2.313 0.000 0.013 0.015
H 2.011 -0.036 1.152 -0.002 0.003 0.002
H 2.350 1.496 -0.969 -0.007 -0.013 -0.001
H 2.334 -0.159 -1.557 0.006 -0.008 -0.005
H 0.403 0.668 -2.791 0.001 0.002 0.005
H 0.086 1.875 -1.543 0.001 0.004 0.005
H -1.608 0.326 -0.933 0.009 -0.004 -0.003